Bond dissociation enthalpy by substituent (computed, gas phase, 298.15 K, ±0.5 kcal/mol):

substituent: molecule, product, bond dissociation enthalpy (kcal/mol)
- H: N=CCOC(F)(F)F, N=C[CH]OC(F)(F)F + [H], 87.5
- methoxymethyl: COCC(=N)COC(F)(F)F, COCC(=N)[CH]OC(F)(F)F + [H], 88.8
- 2-furyl: N=C(COC(F)(F)F)c1ccco1, N=C([CH]OC(F)(F)F)c1ccco1 + [H], 89.6
- carboxymethyl: N=C(COC(F)(F)F)CC(=O)O, N=C([CH]OC(F)(F)F)CC(=O)O + [H], 89.6
- propynyl: CC#CC(=N)COC(F)(F)F, CC#CC(=N)[CH]OC(F)(F)F + [H], 89.7
- methyl: CC(=N)COC(F)(F)F, CC(=N)[CH]OC(F)(F)F + [H], 89.8
- 4-methylphenyl: Cc1ccc(C(=N)COC(F)(F)F)cc1, Cc1ccc(C(=N)[CH]OC(F)(F)F)cc1 + [H], 89.8

- mercapto: CC(=O)ON1CC(S)CC1=O, CC(=O)ON1[CH]C(S)CC1=O + [H], 92.2
- methylsulfonyl: CC(=O)ON1CC(S(C)(=O)=O)CC1=O, CC(=O)ON1[CH]C(S(C)(=O)=O)CC1=O + [H], 93.0
- chloro: CC(=O)ON1CC(Cl)CC1=O, CC(=O)ON1[CH]C(Cl)CC1=O + [H], 93.3
- methylthio: CSC1CC(=O)N(OC(C)=O)C1, CSC1[CH]N(OC(C)=O)C(=O)C1 + [H], 93.5
- phenyl: CC(=O)ON1CC(c2ccccc2)CC1=O, CC(=O)ON1[CH]C(c2ccccc2)CC1=O + [H], 93.7
- methoxy: COC1CC(=O)N(OC(C)=O)C1, COC1[CH]N(OC(C)=O)C(=O)C1 + [H], 93.8
- carbamoyl: CC(=O)ON1CC(C(N)=O)CC1=O, CC(=O)ON1[CH]C(C(N)=O)CC1=O + [H], 93.8
- vinyl: C=CC1CC(=O)N(OC(C)=O)C1, C=CC1[CH]N(OC(C)=O)C(=O)C1 + [H], 94.1
- methoxycarbonyl: COC(=O)C1CC(=O)N(OC(C)=O)C1, COC(=O)C1[CH]N(OC(C)=O)C(=O)C1 + [H], 94.2
- isopropyl: CC(=O)ON1CC(C(C)C)CC1=O, CC(=O)ON1[CH]C(C(C)C)CC1=O + [H], 94.3
- ethyl: CCC1CC(=O)N(OC(C)=O)C1, CCC1[CH]N(OC(C)=O)C(=O)C1 + [H], 94.4
- benzyl: CC(=O)ON1CC(Cc2ccccc2)CC1=O, CC(=O)ON1[CH]C(Cc2ccccc2)CC1=O + [H], 94.6
- hydroxymethyl: CC(=O)ON1CC(CO)CC1=O, CC(=O)ON1[CH]C(CO)CC1=O + [H], 94.7
- fluoro: CC(=O)ON1CC(F)CC1=O, CC(=O)ON1[CH]C(F)CC1=O + [H], 94.7
- acetamido: CC(=O)NC1CC(=O)N(OC(C)=O)C1, CC(=O)NC1[CH]N(OC(C)=O)C(=O)C1 + [H], 94.8
- acetoxy: CC(=O)OC1CC(=O)N(OC(C)=O)C1, CC(=O)OC1[CH]N(OC(C)=O)C(=O)C1 + [H], 94.9
- H: CC(=O)ON1CCCC1=O, CC(=O)ON1[CH]CCC1=O + [H], 95.6
- methyl: CC(=O)ON1CC(C)CC1=O, CC(=O)ON1[CH]C(C)CC1=O + [H], 95.7
- cyclopropyl: CC(=O)ON1CC(C2CC2)CC1=O, CC(=O)ON1[CH]C(C2CC2)CC1=O + [H], 95.7
- ethynyl: C#CC1CC(=O)N(OC(C)=O)C1, C#CC1[CH]N(OC(C)=O)C(=O)C1 + [H], 96.8

- isopropyl: COOc1ccc(C(C)C)cc1, COOc1[c]cc(C(C)C)cc1 + [H], 114.0
- mercapto: COOc1ccc(S)cc1, COOc1[c]cc(S)cc1 + [H], 114.2
- formyl: COOc1ccc(C=O)cc1, COOc1[c]cc(C=O)cc1 + [H], 114.3
- amino: COOc1ccc(N)cc1, COOc1[c]cc(N)cc1 + [H], 114.3
- ethynyl: C#Cc1ccc(OOC)cc1, C#Cc1c[c]c(OOC)cc1 + [H], 114.4
- hydroxy: COOc1ccc(O)cc1, COOc1[c]cc(O)cc1 + [H], 114.4
- methylthio: COOc1ccc(SC)cc1, COOc1[c]cc(SC)cc1 + [H], 114.6
- H: COOc1ccccc1, COOc1[c]cccc1 + [H], 114.7